Distorted molecules: calculated positions (Å) and forces (eV/Å, ±0.009); atoms in the order of the SMILES, hydrogens last

CS[C@@H]1C(=O)N[C@H]1C(C)C

Energy above the relaxed shape: 0.410 eV

atom x y z Fx Fy Fz
C1 -1.749 -2.654 -1.930 0.813 -0.661 -2.135
S2 -0.156 -2.134 -1.271 -0.154 -0.252 -0.091
C3 -0.679 -0.586 -0.627 0.203 2.345 -0.094
C4 -1.014 0.594 -1.661 -0.625 -1.928 -0.949
O5 -1.774 0.675 -2.606 0.623 0.374 0.915
N6 -0.010 1.349 -1.168 0.775 1.823 -0.914
C7 0.489 0.392 -0.209 -0.746 -0.679 1.306
C8 0.481 0.867 1.256 2.571 0.274 -1.207
C9 0.850 -0.273 2.178 0.189 -0.797 -0.422
C10 1.558 2.031 1.381 -3.358 0.047 0.844
H11 -1.543 -3.631 -2.461 -0.346 1.030 0.620
H12 -2.490 -2.799 -1.186 -0.544 -0.115 0.790
H13 -2.092 -1.919 -2.686 0.168 -0.428 0.515
H14 -1.435 -0.644 0.144 -0.222 -0.296 0.222
H15 0.463 2.165 -1.619 -0.721 -1.117 0.685
H16 1.446 -0.038 -0.442 0.620 -0.064 -0.310
H17 -0.492 1.213 1.479 -1.051 0.659 0.280
H18 1.863 -0.649 1.947 -0.298 0.268 0.177
H19 0.820 0.048 3.214 -0.013 -0.109 0.125
H20 0.183 -1.139 2.022 0.111 0.371 0.265
H21 1.499 2.411 2.406 0.344 -0.070 -0.132
H22 1.275 2.864 0.742 0.018 0.068 -0.169
H23 2.522 1.723 1.142 1.644 -0.744 -0.319

CC(C)(C)CCCCC(=O)OO

Energy above the relaxed shape: 1.824 eV

atom x y z Fx Fy Fz
C1 1.653 -1.401 1.879 -7.964 1.426 2.658
C2 1.803 -0.376 0.881 2.038 0.818 -1.699
C3 1.662 1.061 1.378 -0.075 -0.215 0.271
C4 3.273 -0.646 0.565 0.825 0.796 -1.065
C5 0.998 -0.585 -0.409 -0.096 -0.205 0.148
C6 -0.503 -0.345 -0.315 -0.039 -0.007 0.038
C7 -1.193 -0.550 -1.658 0.040 0.009 -0.006
C8 -2.691 -0.275 -1.591 -0.037 0.007 0.016
C9 -2.959 1.170 -1.288 0.010 -0.018 -0.001
O10 -2.403 2.125 -1.776 -0.002 0.007 -0.006
O11 -3.937 1.306 -0.373 0.006 -0.010 -0.005
O12 -4.199 2.697 -0.122 -0.009 0.004 0.007
H13 0.318 -1.147 2.278 2.923 -0.743 -0.710
H14 1.409 -2.376 1.627 0.594 -1.920 -0.840
H15 1.978 -1.243 2.854 1.546 0.116 1.268
H16 0.642 1.283 1.690 -0.002 -0.051 0.019
H17 2.314 1.230 2.237 0.000 0.008 0.001
H18 1.941 1.773 0.599 0.010 -0.096 -0.015
H19 3.893 -0.502 1.451 -0.036 0.018 -0.030
H20 3.414 -1.670 0.216 -0.026 0.035 -0.011
H21 3.634 0.028 -0.214 0.215 0.006 -0.086
H22 1.408 0.076 -1.179 0.030 0.004 0.069
H23 1.170 -1.609 -0.759 0.003 0.005 -0.015
H24 -0.692 0.675 0.029 0.002 -0.023 -0.004
H25 -0.951 -1.016 0.422 0.027 0.023 0.013
H26 -1.042 -1.576 -1.998 -0.005 0.002 -0.002
H27 -0.747 0.107 -2.406 -0.003 -0.008 0.001
H28 -3.166 -0.482 -2.551 0.009 -0.003 0.001
H29 -3.181 -0.892 -0.839 0.011 0.004 -0.008
H30 -3.535 3.103 -0.717 0.001 0.006 -0.006

CC(=O)N[C@@H]1N[C@@H]1P(C)C

Energy above the relaxed shape: 4.812 eV

atom x y z Fx Fy Fz
C1 -0.259 2.817 2.018 -6.455 -2.069 -1.909
C2 -0.596 1.267 1.804 5.244 4.301 1.299
O3 -1.640 0.810 1.758 -7.438 -2.119 -0.721
N4 0.467 0.505 1.859 6.398 -2.907 -1.103
C5 0.518 -0.963 1.416 -2.231 2.724 1.883
N6 1.576 -1.423 0.578 0.654 2.535 0.646
C7 0.202 -1.262 0.041 3.347 4.034 -2.067
P8 0.271 -0.012 -1.551 -2.067 -0.939 4.240
C9 -1.572 -0.231 -1.684 1.482 1.058 -2.180
C10 0.854 -1.129 -2.777 3.898 -5.562 13.951
H11 0.729 3.003 2.026 3.133 0.871 0.756
H12 -0.983 3.059 2.880 1.708 0.297 -1.266
H13 -0.697 3.207 1.014 0.636 -0.036 1.874
H14 1.433 0.930 1.716 -2.019 -0.628 0.378
H15 0.060 -1.638 2.177 0.651 0.637 -0.598
H16 1.820 -2.288 0.949 0.450 -2.104 0.079
H17 -0.163 -2.159 -0.083 -2.813 -4.293 -1.221
H18 -2.142 0.215 -0.921 -0.457 0.383 1.148
H19 -1.802 -1.252 -1.874 -0.368 -0.794 0.055
H20 -1.730 0.339 -2.600 -0.754 -0.090 -0.211
H21 2.116 -1.191 -2.328 -3.551 -0.279 -1.356
H22 0.476 -2.057 -2.879 -1.280 -2.959 -0.247
H23 0.966 -0.669 -3.493 1.830 7.941 -13.431

C=C[C@@H](OC/C=C\OC)c1ccccc1

Energy above the relaxed shape: 6.161 eV

atom x y z Fx Fy Fz
C1 1.672 -2.038 2.794 5.150 -6.016 2.398
C2 1.060 -1.050 2.320 -4.918 6.645 0.640
C3 0.642 -0.537 0.903 3.593 -4.042 3.359
O4 1.346 -1.517 0.126 -2.340 2.471 -3.737
C5 1.126 -0.917 -1.319 12.824 -7.311 1.833
C6 2.254 0.085 -1.523 2.342 -5.720 1.290
C7 2.081 1.282 -1.877 -4.871 1.406 0.063
O8 0.771 1.751 -1.944 1.744 -7.138 -0.035
C9 0.645 2.988 -2.123 -2.862 8.199 -2.529
C10 -0.767 -0.437 0.822 -6.889 0.136 -3.299
C11 -1.503 0.784 0.432 5.561 -0.253 2.533
C12 -2.819 0.864 0.392 -3.274 -1.879 -0.478
C13 -3.682 -0.320 0.454 3.788 0.917 -0.499
C14 -3.113 -1.558 0.520 6.392 5.660 0.627
C15 -1.639 -1.532 0.674 1.461 -3.358 2.217
H16 2.212 -2.740 2.067 -0.849 0.825 1.188
H17 1.966 -2.269 3.978 -1.296 0.916 -3.339
H18 0.542 -0.391 3.099 0.780 -0.610 -0.896
H19 1.069 0.393 0.750 1.033 2.092 -0.242
H20 1.404 -2.004 -1.964 -0.641 3.229 1.479
H21 0.262 -0.745 -1.566 -9.141 2.513 -1.810
H22 3.370 -0.247 -1.344 -2.602 0.373 -0.366
H23 2.753 2.001 -1.856 3.312 3.214 -0.443
H24 -0.441 3.218 -2.330 0.838 -0.227 0.351
H25 1.124 3.538 -2.998 0.138 -1.220 0.528
H26 0.894 3.585 -1.280 0.413 0.705 1.115
H27 -0.792 1.644 0.498 -1.205 -0.101 -0.631
H28 -3.278 1.783 0.172 -0.554 1.072 -0.104
H29 -4.643 -0.296 0.149 -3.235 0.704 -0.277
H30 -3.622 -2.375 0.582 -2.796 -4.921 0.046
H31 -1.024 -2.524 0.954 -1.897 1.719 -0.982